## Torsional profiles, computed (gas phase, the rest relaxed at each angle, atoms numbered as in the SMILES, hydrogens last, ±0.4 kJ/mol)

### FC[C@@H](F)Cl

F1-C2-C3-F4 angle (degrees)  torsional energy (kJ/mol)
0                            28.1
30                           14.0
60                           0.0
90                           5.7
120                          14.7
150                          8.3
180                          4.2
210                          15.8
240                          24.8
270                          13.9
300                          7.0
330                          18.1

### CC(C)(C)c1cc([C@@H]2CO2)[nH]n1

C1-C2-C5-C6 angle (degrees)  torsional energy (kJ/mol)
0                            0.0
30                           0.6
60                           0.2
90                           0.4
120                          0.0
150                          0.6
180                          0.2
210                          0.4
240                          0.0
270                          0.6
300                          0.2
330                          0.5

### FC(F)C1C=CCC=C1

F1-C2-C4-C5 angle (degrees)  torsional energy (kJ/mol)
0                            20.5
30                           9.1
60                           0.0
90                           10.8
120                          20.5
150                          11.1
180                          5.6
210                          11.1
240                          20.5
270                          10.8
300                          0.0
330                          9.1